Calculated vibrations (gas phase, harmonic)

C(=N/c1ncc2ccccc2n1)/c1nnon1, C10H6N6O:

Harmonic vibrations (cm^-1): 14, 37, 63, 124, 139, 172, 210, 292, 311, 401, 410, 468, 473, 511, 523, 580, 593, 633, 642, 663, 713, 729, 750, 771, 798, 799, 857, 885, 923, 955, 960, 970, 972, 991, 1007, 1033, 1044, 1086, 1144, 1157, 1223, 1258, 1296, 1326, 1330, 1360, 1403, 1413, 1437, 1473, 1490, 1531, 1554, 1610, 1628, 1669, 1728, 3154, 3159, 3180, 3191, 3206, 3214
Zero-point energy: 99.5 kcal/mol
Entropy at 298.15 K (vibrations below 60 cm^-1 counted as 60): 464.4 J/(mol K)
Rotational constants (GHz): 0.972, 0.318, 0.283

C(=N\c1ncc[nH]1)/c1ncn[nH]1, C6H6N6:

Harmonic vibrations (cm^-1): 43, 76, 88, 150, 209, 308, 349, 392, 528, 560, 610, 645, 702, 711, 736, 740, 760, 851, 878, 907, 931, 977, 999, 1010, 1055, 1099, 1131, 1136, 1199, 1206, 1286, 1298, 1317, 1327, 1398, 1434, 1481, 1494, 1502, 1563, 1587, 1667, 3141, 3262, 3278, 3291, 3670, 3675
Zero-point energy: 83.9 kcal/mol
Entropy at 298.15 K (vibrations below 60 cm^-1 counted as 60): 405.1 J/(mol K)
Rotational constants (GHz): 4.481, 0.405, 0.371

C(=N/c1nccc2cocc12)/[C@@H]1CCC[C@@H]2NCC[C@H]2C1, C17H21N3O:

Harmonic vibrations (cm^-1): 15, 28, 35, 70, 102, 109, 139, 162, 206, 222, 240, 261, 292, 306, 322, 346, 382, 405, 442, 478, 500, 512, 534, 546, 576, 620, 627, 641, 650, 666, 706, 744, 763, 787, 804, 809, 829, 847, 853, 866, 868, 901, 914, 925, 943, 958, 970, 987, 1015, 1033, 1059, 1061, 1065, 1072, 1074, 1085, 1109, 1113, 1142, 1156, 1161, 1170, 1183, 1223, 1234, 1243, 1245, 1250, 1267, 1285, 1303, 1306, 1313, 1322, 1335, 1343, 1353, 1358, 1364, 1374, 1388, 1392, 1403, 1410, 1416, 1426, 1447, 1468, 1486, 1492, 1493, 1494, 1500, 1503, 1513, 1557, 1584, 1673, 1706, 2993, 3005, 3009, 3023, 3027, 3032, 3042, 3050, 3053, 3069, 3071, 3077, 3085, 3089, 3094, 3116, 3189, 3213, 3292, 3298, 3474
Zero-point energy: 226.1 kcal/mol
Entropy at 298.15 K (vibrations below 60 cm^-1 counted as 60): 555.1 J/(mol K)
Rotational constants (GHz): 0.560, 0.166, 0.159